Calculated geometry (isolated molecules, Å, at the energy minimum)

CC(=O)N[C@H]1CCC[C@@H](C(C)C)c2ccncc21, C15H22N2O

40
CC(=O)N[C@H]1CCC[C@@H](C(C)C)c2ccncc21 C15H22N2O
N -0.09 1.58 3.63
H 0.48 0.56 -3.35
H 2.82 -1.22 -1.51
H -2.69 1.37 -1.65
O -0.01 -3.88 0.94
C 0.41 1.37 0.85
C -0.57 0.95 -1.48
H -1.22 0.94 -3.54
C -0.07 2.66 2.84
C 1.90 -1.43 0.39
H 0.78 -1.79 2.14
H 0.17 3.50 0.90
C -0.33 1.18 -2.97
C -2.19 -3.44 0.06
H -2.08 -4.27 -0.64
H -1.33 -1.09 0.44
H 2.75 1.04 -0.41
H -1.72 2.76 -1.18
C -0.83 -3.05 0.57
H 1.08 -1.23 -1.58
H -2.79 -3.79 0.90
H -2.08 1.51 0.00
C 0.64 -1.20 1.23
H -0.26 3.61 3.32
H 2.21 1.00 -2.06
H 0.80 2.45 -0.90
C 0.14 0.41 3.03
N -0.56 -1.72 0.58
C 0.40 0.23 1.67
H 2.75 -1.04 0.97
C -1.84 1.69 -1.05
H -2.71 -2.62 -0.43
H 0.14 -0.46 3.68
C 0.17 2.59 1.48
H 2.03 -2.51 0.33
H -0.08 2.23 -3.15
C 1.95 0.68 -1.05
H -0.73 -0.12 -1.33
C 0.65 1.39 -0.65
C 1.92 -0.84 -1.01

Rotational constants (GHz): 0.489, 0.375, 0.293

CC(=O)N[C@H]1CCC[C@H]([C@H](CO)O[C@H](NO)[C@H]2CCCCCN2)C1, C17H33N3O4

57
CC(=O)N[C@H]1CCC[C@H]([C@H](CO)O[C@H](NO)[C@H]2CCCCCN2)C1 C17H33N3O4
H 2.05 2.97 -5.12
H -3.04 -2.56 3.24
C 0.70 0.69 0.30
C -0.81 3.13 -2.33
H 1.07 2.58 -3.17
C -1.42 -3.58 4.23
H 0.95 3.46 -6.43
H -1.84 -2.05 1.28
C -2.18 -2.31 3.86
H -2.13 -4.28 4.68
H 1.66 2.52 0.90
H 2.46 -2.68 0.15
H -2.63 0.25 -2.94
C -1.73 0.81 -2.71
O -0.85 4.49 -4.76
H -0.93 -0.70 -1.38
C 1.31 3.71 -5.44
H 3.27 0.55 -0.26
H 1.00 -2.98 3.40
H -0.34 -5.23 3.42
H -1.91 -0.33 3.08
N 2.54 -2.20 1.04
O 3.60 -1.25 0.80
H -1.01 0.59 -3.50
O 1.06 -0.68 0.09
H -0.42 -1.06 3.63
H -0.06 0.74 1.09
H -2.40 2.64 -3.68
H 1.46 -0.82 2.11
C 0.13 3.80 -4.50
N 0.22 3.07 -3.36
H -1.11 4.18 -2.24
C -0.69 -4.26 3.07
C -0.21 2.66 -1.01
C -1.16 0.37 -1.37
H 1.79 4.68 -5.49
H -2.82 2.52 -1.98
H -1.90 0.53 -0.58
C 0.16 -2.43 1.48
H 4.26 -1.50 1.44
H 0.69 3.24 -0.81
C 0.51 -3.47 2.56
C 0.10 1.16 -1.02
C -1.35 -1.27 3.10
O 2.94 1.46 -0.24
C 1.93 1.48 0.73
H 0.86 0.95 -1.78
H -0.92 2.87 -0.21
H 1.25 -4.14 2.14
H -0.69 -3.34 5.00
H -1.39 -4.46 2.25
C 1.32 -1.46 1.23
C -2.04 2.31 -2.71
N -1.04 -1.63 1.72
H -0.01 -2.95 0.54
H 2.30 1.09 1.68
H -2.57 -1.85 4.77

Rotational constants (GHz): 0.440, 0.107, 0.094

CC(=O)N[C@H]1CCC[C@H]([C@@H](CO)O[C@H](NO)[C@H]2CCCCCN2)C1, C17H33N3O4

57
CC(=O)N[C@H]1CCC[C@H]([C@@H](CO)O[C@H](NO)[C@H]2CCCCCN2)C1 C17H33N3O4
H 1.60 -1.13 2.07
H 2.37 0.16 -3.08
C -0.55 -1.85 0.97
H 3.63 0.99 -1.64
H 4.21 3.21 -0.65
C -3.40 -0.12 -2.10
N 1.92 2.16 -1.46
H -2.77 -0.06 0.82
H -1.02 -0.30 -1.04
H 3.51 1.08 2.47
H -1.81 -1.02 -3.21
H 0.51 -2.50 -0.58
C 0.95 1.60 -2.24
C 0.38 0.15 3.30
C -2.34 -1.21 -2.28
H 1.85 -0.37 -0.51
O -0.17 2.09 -2.31
C 1.31 0.37 -3.05
N 0.54 -2.66 0.42
H 0.94 0.54 -4.06
C -2.97 -1.13 0.73
H -3.79 0.15 -3.08
H -2.79 -2.20 -2.36
H 2.17 2.11 2.97
O 0.11 -4.03 0.55
C 3.90 2.37 -0.03
H -5.11 -1.32 0.70
H 0.96 1.55 0.88
H -4.99 0.48 -0.79
H 3.96 3.44 1.83
C 0.97 -0.24 1.96
C -1.77 -1.82 0.06
H -0.80 -2.27 1.95
H -0.18 -0.70 3.70
H -2.88 0.77 -1.74
H -3.05 -1.53 1.75
H 0.84 -4.43 1.03
H 2.42 3.54 1.02
H -2.05 -2.86 -0.13
H 0.78 -0.48 -2.63
H -1.05 1.13 2.47
C 3.24 2.86 1.26
O -0.44 1.29 3.20
H -5.38 -0.91 -1.77
N -1.34 -1.25 -1.21
C 1.74 0.87 1.25
H 3.34 -0.30 0.42
C -4.28 -1.39 -0.00
H 1.17 0.38 4.01
H 4.81 1.82 0.23
O -0.11 -0.52 1.06
C 2.50 0.30 0.06
C -4.58 -0.45 -1.18
H 1.55 2.93 -0.92
H -4.28 -2.43 -0.35
C 2.69 1.71 2.10
C 3.02 1.42 -0.84

Rotational constants (GHz): 0.305, 0.175, 0.148

CC(=O)N[C@H]1CCC[C@](C)(S)[C@@H]1CNCN, C11H23N3OS

39
CC(=O)N[C@H]1CCC[C@](C)(S)[C@@H]1CNCN C11H23N3OS
N 2.88 -2.84 -1.02
H -1.14 -0.67 -0.67
H 1.58 -0.36 0.52
H 2.72 3.36 -1.88
C -1.33 -0.91 1.43
H 3.19 -0.73 -1.15
H 0.44 -1.60 2.88
H -2.23 -2.73 2.14
H 1.80 2.21 -2.88
C 1.73 3.07 -2.22
H -2.40 1.51 -0.61
C -1.62 -2.40 1.30
C -1.83 1.80 0.28
H -3.55 1.79 1.58
C -2.68 -0.17 1.54
H -0.71 -3.00 1.29
H -3.19 -0.52 2.44
H 0.62 0.86 -1.58
C 0.84 -1.01 0.05
H 1.31 3.91 -2.77
H 0.89 -1.98 0.56
N 1.19 -1.13 -1.37
H -2.17 -2.59 0.38
H 3.69 -3.23 -1.48
H -3.28 -0.49 0.69
C -2.56 1.34 1.53
N 0.29 1.58 -0.96
C 0.86 2.81 -1.01
H 3.10 -2.79 -0.04
H 0.11 1.46 1.10
H -1.71 2.88 0.26
O 0.69 3.65 -0.15
H 2.76 -1.56 -2.64
S -0.43 -0.59 3.00
C -0.46 1.15 0.21
H 0.60 -1.84 -1.78
C 2.57 -1.52 -1.57
C -0.55 -0.38 0.21
H -2.02 1.69 2.41

Rotational constants (GHz): 0.470, 0.406, 0.254

CC(=O)N[C@H]1CCC[C@@](C)(S)[C@H]1CNCN, C11H23N3OS

39
CC(=O)N[C@H]1CCC[C@@](C)(S)[C@H]1CNCN C11H23N3OS
H -0.57 -1.51 -1.73
C 0.49 3.05 -0.02
C 0.47 -0.61 2.44
H 1.23 2.98 -2.05
C 0.26 0.65 -3.04
H 0.42 -0.41 -3.23
N 0.55 0.42 1.56
H 1.91 -2.05 3.01
H -1.60 2.73 0.39
H 1.46 2.82 0.42
C 0.50 1.02 -1.58
C -0.63 2.43 0.81
H -0.75 0.92 -3.33
H -1.46 0.51 1.27
H -2.87 -3.40 0.23
H -0.52 2.86 -1.90
H -0.01 -3.84 -0.09
H 0.95 1.21 -3.68
O -0.58 -1.20 2.68
C -1.92 -3.12 -0.22
H 0.35 -1.53 -0.23
H -1.53 0.68 -1.10
H 2.83 1.13 -2.01
H -1.99 -3.35 -1.28
C -0.57 -1.16 -0.69
C -0.57 0.36 -0.67
H -1.73 -1.49 0.93
H -0.60 2.77 1.84
C -0.57 0.90 0.78
N -1.78 -1.68 -0.07
N -0.90 -3.99 0.36
H 0.39 4.14 -0.01
H 1.66 -0.77 4.19
H -0.77 -3.76 1.34
C 0.43 2.54 -1.45
S 2.17 0.41 -1.09
C 1.76 -0.98 3.13
H 2.62 -0.45 2.73
H 1.47 0.78 1.35

Rotational constants (GHz): 0.589, 0.383, 0.312